Electron affinities of radicals (computed, gas phase, 298.15 K, ±0.8 kcal/mol)

| radical | anion | electron affinity (kcal/mol) |
| --- | --- | --- |
| COc1ccc(P([O])(=O)O)o1 | COc1ccc(P(=O)([O-])O)o1 | 91.7 |
| CNCP(C)n1cncc1CC(C)(O)[N]S(=O)(=O)c1ccc[nH]1 | CNCP(C)n1cncc1CC(C)(O)[N-]S(=O)(=O)c1ccc[nH]1 | 89.0 |
| CNCP(C)n1cncc1CC(C)(O)NS(=O)(=O)C1=CC=C[N]1 | CNCP(C)n1cncc1CC(C)(O)NS(=O)(=O)c1ccc[n-]1 | 87.9 |